Vibrations, computed (gas phase, harmonic):

CC(=O)NCC(=O)Nc1cscc1N/C=N/O, C9H12N4O3S

Vibrational wavenumbers, cm⁻¹: 36, 53, 67, 88, 92, 98, 111, 148, 158, 188, 218, 237, 246, 281, 309, 350, 371, 378, 430, 466, 468, 493, 508, 537, 584, 600, 632, 645, 646, 664, 707, 721, 739, 794, 814, 847, 879, 899, 920, 957, 979, 1012, 1038, 1052, 1066, 1115, 1136, 1187, 1213, 1250, 1266, 1303, 1324, 1325, 1369, 1408, 1410, 1464, 1480, 1489, 1497, 1505, 1543, 1569, 1604, 1624, 1722, 1727, 1745, 3055, 3080, 3141, 3142, 3149, 3149, 3243, 3291, 3390, 3640, 3646, 3657
Zero-point energy: 139.2 kcal/mol
Entropy at 298.15 K (vibrations below 60 cm^-1 counted as 60): 551.6 J/(mol K)
Rotational constants (GHz): 0.669, 0.302, 0.224

CC(=O)NCC(=O)Nc1cscc1N/C=N\O, C9H12N4O3S

Vibrational wavenumbers, cm⁻¹: 14, 42, 54, 59, 77, 78, 93, 121, 131, 161, 217, 220, 261, 286, 306, 327, 344, 365, 444, 455, 474, 517, 532, 546, 580, 610, 638, 650, 669, 680, 710, 726, 755, 789, 822, 864, 871, 890, 903, 924, 942, 984, 1004, 1044, 1064, 1119, 1177, 1188, 1232, 1259, 1268, 1308, 1318, 1326, 1338, 1381, 1411, 1421, 1469, 1472, 1480, 1494, 1543, 1562, 1578, 1628, 1717, 1727, 1749, 3061, 3075, 3147, 3150, 3160, 3216, 3251, 3255, 3471, 3531, 3661, 3862
Zero-point energy: 139.0 kcal/mol
Entropy at 298.15 K (vibrations below 60 cm^-1 counted as 60): 566.7 J/(mol K)
Rotational constants (GHz): 0.469, 0.299, 0.220

CC(=O)NCC(=O)c1c(Oc2nn[nH]n2)cnc2cnncc12, C12H10N8O3

Vibrational wavenumbers, cm⁻¹: 20, 35, 41, 50, 56, 69, 94, 100, 104, 126, 139, 168, 215, 232, 269, 296, 325, 351, 388, 415, 436, 469, 485, 499, 532, 538, 551, 568, 608, 619, 638, 642, 676, 701, 723, 742, 750, 794, 818, 836, 852, 881, 919, 942, 946, 964, 978, 1012, 1032, 1042, 1051, 1063, 1082, 1144, 1157, 1192, 1197, 1205, 1251, 1268, 1284, 1308, 1317, 1322, 1344, 1358, 1366, 1391, 1409, 1444, 1458, 1463, 1476, 1481, 1495, 1499, 1556, 1571, 1606, 1630, 1640, 1732, 1770, 3057, 3074, 3131, 3143, 3148, 3172, 3188, 3216, 3589, 3648
Zero-point energy: 148.1 kcal/mol
Entropy at 298.15 K (vibrations below 60 cm^-1 counted as 60): 604.9 J/(mol K)
Rotational constants (GHz): 0.427, 0.215, 0.182

CC(=O)NCC(=O)c1ccc([C@@H](O)C#C[C@@]23CC[C@@H]2CCN3)s1, C17H20N2O3S

Vibrational wavenumbers, cm⁻¹: 9, 10, 15, 24, 49, 51, 55, 60, 63, 74, 98, 123, 151, 173, 176, 184, 223, 232, 246, 287, 303, 309, 353, 366, 406, 436, 460, 480, 488, 506, 516, 543, 594, 599, 605, 614, 628, 642, 648, 692, 712, 743, 760, 776, 809, 821, 826, 846, 890, 915, 921, 946, 952, 964, 980, 995, 997, 1003, 1012, 1022, 1039, 1054, 1062, 1077, 1086, 1137, 1151, 1177, 1184, 1197, 1229, 1232, 1237, 1245, 1247, 1249, 1259, 1265, 1275, 1289, 1302, 1327, 1331, 1336, 1363, 1384, 1391, 1412, 1419, 1466, 1476, 1480, 1490, 1490, 1492, 1496, 1504, 1515, 1547, 1574, 1720, 1743, 2303, 3035, 3043, 3047, 3058, 3065, 3066, 3079, 3080, 3099, 3107, 3122, 3125, 3138, 3145, 3157, 3210, 3224, 3501, 3627, 3813
Zero-point energy: 217.8 kcal/mol
Entropy at 298.15 K (vibrations below 60 cm^-1 counted as 60): 690.3 J/(mol K)
Rotational constants (GHz): 0.452, 0.088, 0.077